## Tautomeric equilibria, computed (gas phase, 298.15 K, ±0.02 eV)

{"tautomer_a": "N#Cc1ccc(-c2ccc(S)o2)cc1", "tautomer_b": "N#Cc1ccc(C2=CCC(=S)O2)cc1", "delta_h_a_to_b_ev": 0.236, "delta_g_a_to_b_ev": 0.254, "b_at_equilibrium": "<1"}
{"tautomer_a": "N#Cc1ccc(C(N)=O)o1", "tautomer_b": "N#Cc1ccc(C(=N)O)o1", "delta_h_a_to_b_ev": 0.523, "delta_g_a_to_b_ev": 0.546, "b_at_equilibrium": "<1"}